Reaction energies (calculated, isolated molecules, 298.15 K, machine-learned potential, ±2 kJ/mol)

reaction: type, ΔH (kJ/mol)
CC(CS)[N+](=O)[O-] + 3 [H][H] (hydrogen) -> CC(N)CS + 2 O (water): reduction of the nitro group with hydrogen, -435
CC(CS)[N+](=O)[O-] + C (methane) -> CCS + CC[N+](=O)[O-]: exchange of groups with methane, 24
CC(CS)[N+](=O)[O-] + ClCl (chlorine) -> CC(C(S)Cl)[N+](=O)[O-] + Cl (hydrogen chloride): chlorination of a saturated carbon, -106
CC(CS)[N+](=O)[O-] + ClCl (chlorine) -> O=[N+]([O-])C(CS)CCl + Cl (hydrogen chloride): chlorination of a saturated carbon, -105
CC(CS)[N+](=O)[O-] + C (methane) -> CC (ethane) + O=[N+]([O-])CCS: exchange of groups with methane, 26
C=CCC=CS(C)(=O)=O + Cl (hydrogen chloride) -> CC(Cl)CC=CS(C)(=O)=O: addition of hydrogen chloride to the C=C bond, -74
C=CCC=CS(C)(=O)=O + C (methane) -> C=CCC (1-butene) + C=CS(C)(=O)=O: exchange of groups with methane, 27
C=CCC=CS(C)(=O)=O + O (water) -> C=CCCC(O)S(C)(=O)=O: addition of water to the C=C bond, -54
C=CCC=CS(C)(=O)=O + ClCl (chlorine) -> C=CC(Cl)C=CS(C)(=O)=O + Cl (hydrogen chloride): chlorination of a saturated carbon, -116
C=CCC=CS(C)(=O)=O + [H][H] (hydrogen) -> CCCC=CS(C)(=O)=O: hydrogenation of the C=C bond, -127
C=CCC=CS(C)(=O)=O + Cl (hydrogen chloride) -> C=CCC(Cl)CS(C)(=O)=O: addition of hydrogen chloride to the C=C bond, -67
C=CCC=CS(C)(=O)=O + Br (hydrogen bromide) -> CC(Br)CC=CS(C)(=O)=O: addition of hydrogen bromide to the C=C bond, -82
C=CCC=CS(C)(=O)=O + BrBr (bromine) -> CS(=O)(=O)C=CCC(Br)CBr: addition of bromine to the C=C bond, -123
Nc1ccc([N+](=O)[O-])o1 + 3 [H][H] (hydrogen) -> Nc1ccc(N)o1 + 2 O (water): reduction of the nitro group with hydrogen, -462
Nc1ccc([N+](=O)[O-])o1 + O[N+](=O)[O-] (nitric acid) -> Nc1cc([N+](=O)[O-])c([N+](=O)[O-])o1 + O (water): nitration of the aromatic ring with nitric acid, -71
Nc1ccc([N+](=O)[O-])o1 + O[N+](=O)[O-] (nitric acid) -> Nc1oc([N+](=O)[O-])cc1[N+](=O)[O-] + O (water): nitration of the aromatic ring with nitric acid, -129
Nc1ccc([N+](=O)[O-])o1 + ClCl (chlorine) -> Nc1cc(Cl)c([N+](=O)[O-])o1 + Cl (hydrogen chloride): chlorination of the aromatic ring, -99
Nc1ccc([N+](=O)[O-])o1 + ClCl (chlorine) -> Nc1oc([N+](=O)[O-])cc1Cl + Cl (hydrogen chloride): chlorination of the aromatic ring, -107
O=C(CCO)OO + CSC (dimethyl sulfide) -> O=C(O)CCO + CS(C)=O (dimethyl sulfoxide): oxidation of dimethyl sulfide by the hydroperoxide, -203
O=C(CCO)OO -> O=CCC(=O)OO + [H][H] (hydrogen): loss of hydrogen from the alcohol, 90
O=C(CCO)OO + [H][H] (hydrogen) -> O=C(O)CCO + O (water): reduction of the hydroperoxide with hydrogen, -331
O=C(CCO)OO -> C=CC(=O)OO + O (water): loss of water, 41
O=C(CCO)OO + ClCl (chlorine) -> O=C(CC(O)Cl)OO + Cl (hydrogen chloride): chlorination of a saturated carbon, -137
O=C(CCO)OO + C (methane) -> CCC(=O)OO + CO (methanol): exchange of groups with methane, 28
O=C(CCO)OO + ClCl (chlorine) -> O=C(OO)C(Cl)CO + Cl (hydrogen chloride): chlorination of a saturated carbon, -98
O=C(CCO)OO + C (methane) -> CC(=O)OO (peracetic acid) + CCO (ethanol): exchange of groups with methane, 14
NCC1=CC1CCl + C (methane) -> CC1=CC1CCl + CN (methylamine): exchange of groups with methane, 17
NCC1=CC1CCl + ClCl (chlorine) -> NCC1=CC1(Cl)CCl + Cl (hydrogen chloride): chlorination of a saturated carbon, -141
NCC1=CC1CCl -> C=C1C=C1CN + Cl (hydrogen chloride): loss of hydrogen chloride, 72
NCC1=CC1CCl + O (water) -> NCC1=CC1CO + Cl (hydrogen chloride): exchange of chlorine for hydroxyl, 23
NCC1=CC1CCl + Br (hydrogen bromide) -> NCC1(Br)CC1CCl: addition of hydrogen bromide to the C=C bond, -164
NCC1=CC1CCl + [H][H] (hydrogen) -> NCC1CC1CCl: hydrogenation of the C=C bond, -216
NCC1=CC1CCl + O (water) -> NCC1C(O)C1CCl: addition of water to the C=C bond, -134
NCC1=CC1CCl + Cl (hydrogen chloride) -> NCC1C(Cl)C1CCl: addition of hydrogen chloride to the C=C bond, -144
COc1cocc1Cl + ClCl (chlorine) -> COc1coc(Cl)c1Cl + Cl (hydrogen chloride): chlorination of the aromatic ring, -110
COc1cocc1Cl + O[N+](=O)[O-] (nitric acid) -> COc1coc([N+](=O)[O-])c1Cl + O (water): nitration of the aromatic ring with nitric acid, -95
COc1cocc1Cl + ClCl (chlorine) -> ClCOc1cocc1Cl + Cl (hydrogen chloride): chlorination of a saturated carbon, -124
COc1cocc1Cl + ClCl (chlorine) -> COc1c(Cl)coc1Cl + Cl (hydrogen chloride): chlorination of the aromatic ring, -101
COc1cocc1Cl + O[N+](=O)[O-] (nitric acid) -> COc1c(Cl)coc1[N+](=O)[O-] + O (water): nitration of the aromatic ring with nitric acid, -92